# Calculated electron affinities of radicals (isolated molecules, 298.15 K, from a machine-learned potential, ±0.5 kcal/mol)

radical	anion	electron affinity (kcal/mol)
O=C1CCC(O)C[C]1S	O=C1CCC(O)C[C-]1S	41.7
O=C1[CH]CC(O)CC1S	O=C1[CH-]CC(O)CC1S	51.2
CCC1CCCC([S])O1	CCC1CCCC([S-])O1	53.1
O=C1CCC(O)CC1[S]	O=C1CCC(O)CC1[S-]	68.3